Calculated tautomeric equilibria (isolated molecules, 298.15 K, machine-learned potential, ±1.5 kJ/mol)

tautomer A  tautomer B  ΔH (A to B) (kJ/mol)  ΔG (A to B) (kJ/mol)  B at equilibrium (%)
COC=CC=CN   COC=CCC=N   10.0                  9.4                   2
COCC=CC=CN  COCC=CCC=N  16.4                  14.7                  <1